## Computed bond dissociation enthalpies (isolated molecules, 298.15 K, machine-learned potential, ±0.5 kcal/mol)

### NCc1cc(CO)[nH]n1

| bond | radicals formed | bond dissociation enthalpy (kcal/mol) |
| --- | --- | --- |
| C-H | NCc1[c]c(CO)[nH]n1 + hydrogen atom ([H]) | 120.4 |
| C-C | NCc1c[c][nH]n1 + [CH2]O | 106.5 |
| O-H | NCc1cc(C[O])[nH]n1 + hydrogen atom ([H]) | 105.3 |
| N-H | NCC1=N[N]C(CO)=C1 + hydrogen atom ([H]) | 104.0 |
| C-C | [CH2]N + OCc1c[c]n[nH]1 | 101.1 |
| N-H | [NH]Cc1cc(CO)[nH]n1 + hydrogen atom ([H]) | 100.1 |
| C-H | NCc1cc([CH]O)[nH]n1 + hydrogen atom ([H]) | 84.6 |
| C-H | N[CH]c1cc(CO)[nH]n1 + hydrogen atom ([H]) | 81.9 |
| C-O | [CH2]c1cc(CN)n[nH]1 + hydroxyl radical ([OH]) | 81.4 |
| C-N | amino radical ([NH2]) + [CH2]c1cc(CO)[nH]n1 | 75.2 |

### NCc1cc(CO)n[nH]1

| bond | radicals formed | bond dissociation enthalpy (kcal/mol) |
| --- | --- | --- |
| C-H | NCc1[c]c(CO)n[nH]1 + hydrogen atom ([H]) | 120.6 |
| O-H | NCc1cc(C[O])n[nH]1 + hydrogen atom ([H]) | 106.0 |
| C-C | NCc1c[c]n[nH]1 + [CH2]O | 105.4 |
| N-H | NCC1=CC(CO)=N[N]1 + hydrogen atom ([H]) | 105.3 |
| C-C | [CH2]N + OCc1c[c][nH]n1 | 104.6 |
| N-H | [NH]Cc1cc(CO)n[nH]1 + hydrogen atom ([H]) | 100.4 |
| C-O | [CH2]c1cc(CN)[nH]n1 + hydroxyl radical ([OH]) | 83.9 |
| C-H | N[CH]c1cc(CO)n[nH]1 + hydrogen atom ([H]) | 83.7 |
| C-H | NCc1cc([CH]O)n[nH]1 + hydrogen atom ([H]) | 83.3 |
| C-N | amino radical ([NH2]) + [CH2]c1cc(CO)n[nH]1 | 74.9 |

### NCc1cc(F)[nH]n1

| bond | radicals formed | bond dissociation enthalpy (kcal/mol) |
| --- | --- | --- |
| C-F | NCc1c[c][nH]n1 + fluorine atom ([F]) | 127.8 |
| C-H | NCc1[c]c(F)[nH]n1 + hydrogen atom ([H]) | 121.8 |
| C-C | [CH2]N + Fc1c[c]n[nH]1 | 101.1 |
| N-H | [NH]Cc1cc(F)[nH]n1 + hydrogen atom ([H]) | 100.3 |
| N-H | NCC1=N[N]C(F)=C1 + hydrogen atom ([H]) | 99.5 |
| C-H | N[CH]c1cc(F)[nH]n1 + hydrogen atom ([H]) | 81.0 |
| C-N | amino radical ([NH2]) + [CH2]c1cc(F)[nH]n1 | 75.4 |

### NCc1cc(S)n[nH]1

| bond | radicals formed | bond dissociation enthalpy (kcal/mol) |
| --- | --- | --- |
| C-H | NCc1[c]c(S)n[nH]1 + hydrogen atom ([H]) | 121.0 |
| C-C | [CH2]N + Sc1c[c][nH]n1 | 104.6 |
| N-H | [NH]Cc1cc(S)n[nH]1 + hydrogen atom ([H]) | 100.3 |
| N-H | NCC1=CC(S)=N[N]1 + hydrogen atom ([H]) | 98.1 |
| C-S | NCc1c[c]n[nH]1 + sulfanyl radical ([SH]) | 92.1 |
| C-H | N[CH]c1cc(S)n[nH]1 + hydrogen atom ([H]) | 83.7 |
| S-H | NCc1cc([S])n[nH]1 + hydrogen atom ([H]) | 80.3 |
| C-N | amino radical ([NH2]) + [CH2]c1cc(S)n[nH]1 | 74.6 |

### NCc1cc([N+](=O)[O-])n[nH]1

| bond | radicals formed | bond dissociation enthalpy (kcal/mol) |
| --- | --- | --- |
| C-H | NCc1[c]c([N+](=O)[O-])n[nH]1 + hydrogen atom ([H]) | 122.8 |
| N-H | NCC1=CC([N+](=O)[O-])=N[N]1 + hydrogen atom ([H]) | 110.9 |
| C-C | [CH2]N + O=[N+]([O-])c1c[c][nH]n1 | 106.1 |
| N-H | [NH]Cc1cc([N+](=O)[O-])n[nH]1 + hydrogen atom ([H]) | 100.6 |
| C-H | N[CH]c1cc([N+](=O)[O-])n[nH]1 + hydrogen atom ([H]) | 83.9 |
| C-N | amino radical ([NH2]) + [CH2]c1cc([N+](=O)[O-])n[nH]1 | 76.0 |
| C-N | NCc1c[c]n[nH]1 + O=[N+][O-] | 74.9 |

### Nc1cc(Br)n[nH]1

| bond | radicals formed | bond dissociation enthalpy (kcal/mol) |
| --- | --- | --- |
| C-H | Nc1[c]c(Br)n[nH]1 + hydrogen atom ([H]) | 122.0 |
| C-N | amino radical ([NH2]) + Brc1c[c][nH]n1 | 109.2 |
| N-H | NC1=CC(Br)=N[N]1 + hydrogen atom ([H]) | 89.8 |
| N-H | [NH]c1cc(Br)n[nH]1 + hydrogen atom ([H]) | 85.2 |
| C-Br | Nc1c[c]n[nH]1 + bromine atom ([Br]) | 84.4 |

### Nc1cc(C(=O)O)n[nH]1

| bond | radicals formed | bond dissociation enthalpy (kcal/mol) |
| --- | --- | --- |
| C-H | Nc1[c]c(C(=O)O)n[nH]1 + hydrogen atom ([H]) | 122.7 |
| O-H | Nc1cc(C([O])=O)n[nH]1 + hydrogen atom ([H]) | 110.9 |
| C-C | Nc1c[c]n[nH]1 + O=[C]O | 110.7 |
| C-N | amino radical ([NH2]) + O=C(O)c1c[c][nH]n1 | 110.3 |
| C-O | Nc1cc([C]=O)n[nH]1 + hydroxyl radical ([OH]) | 109.8 |
| N-H | NC1=CC(C(=O)O)=N[N]1 + hydrogen atom ([H]) | 91.0 |
| N-H | [NH]c1cc(C(=O)O)n[nH]1 + hydrogen atom ([H]) | 86.6 |

### Nc1cc(F)n[nH]1

| bond | radicals formed | bond dissociation enthalpy (kcal/mol) |
| --- | --- | --- |
| C-F | Nc1c[c]n[nH]1 + fluorine atom ([F]) | 129.4 |
| C-H | Nc1[c]c(F)n[nH]1 + hydrogen atom ([H]) | 122.3 |
| C-N | amino radical ([NH2]) + Fc1c[c][nH]n1 | 109.4 |
| N-H | NC1=CC(F)=N[N]1 + hydrogen atom ([H]) | 89.9 |
| N-H | [NH]c1cc(F)n[nH]1 + hydrogen atom ([H]) | 85.0 |